**Computed conformers (isolated molecules, atoms numbered as in the SMILES, hydrogens last, ±0.1 kcal/mol)**

COC(=O)c1cc(NC(C)=O)cc(CN)n1:

| conformer | shape | energy above the lowest (kcal/mol) |
| --- | --- | --- |
| 1 | C1-O2-C3-O4 0°; O2-C3-C5-C6 -180°; C6-C7-N8-C9 180°; C7-N8-C9-C10 -178°; C12-C13-C14-N15 -179° | 0.00 |
| 2 | C1-O2-C3-O4 -1°; O2-C3-C5-C6 178°; C6-C7-N8-C9 -178°; C7-N8-C9-C10 177°; C12-C13-C14-N15 136° | 0.23 |
| 3 | C1-O2-C3-O4 0°; O2-C3-C5-C6 0°; C6-C7-N8-C9 -179°; C7-N8-C9-C10 179°; C12-C13-C14-N15 -143° | 1.10 |
| 4 | C1-O2-C3-O4 0°; O2-C3-C5-C6 -176°; C6-C7-N8-C9 0°; C7-N8-C9-C10 178°; C12-C13-C14-N15 139° | 1.14 |
| 5 | C1-O2-C3-O4 1°; O2-C3-C5-C6 -3°; C6-C7-N8-C9 -2°; C7-N8-C9-C10 -178°; C12-C13-C14-N15 -137° | 1.66 |

COC(=O)c1cc(NC(C)=O)cc(F)n1:

| conformer | shape | energy above the lowest (kcal/mol) |
| --- | --- | --- |
| 1 | C1-O2-C3-O4 0°; O2-C3-C5-C6 -180°; C6-C7-N8-C9 -180°; C7-N8-C9-C10 178° | 0.00 |
| 2 | C1-O2-C3-O4 0°; O2-C3-C5-C6 180°; C6-C7-N8-C9 0°; C7-N8-C9-C10 178° | 1.73 |
| 3 | C1-O2-C3-O4 0°; O2-C3-C5-C6 0°; C6-C7-N8-C9 179°; C7-N8-C9-C10 -178° | 1.74 |
| 4 | C1-O2-C3-O4 0°; O2-C3-C5-C6 -1°; C6-C7-N8-C9 179°; C7-N8-C9-C10 -179° | 1.74 |
| 5 | C1-O2-C3-O4 0°; O2-C3-C5-C6 -1°; C6-C7-N8-C9 -1°; C7-N8-C9-C10 -178° | 2.49 |

COC(=O)c1cc(SC)cc(C(=O)O)n1:

| conformer | shape | energy above the lowest (kcal/mol) |
| --- | --- | --- |
| 1 | C1-O2-C3-O4 0°; O2-C3-C5-C6 180°; C6-C7-S8-C9 180°; C10-C11-C12-O13 0°; C11-C12-O14-H24 0°; hydrogen bond O14-H···N15 1.97 Å | 0.00 |
| 2 | C1-O2-C3-O4 0°; O2-C3-C5-C6 180°; C6-C7-S8-C9 0°; C10-C11-C12-O13 0°; C11-C12-O14-H24 0°; hydrogen bond O14-H···N15 1.97 Å | 0.24 |
| 3 | C1-O2-C3-O4 0°; O2-C3-C5-C6 0°; C6-C7-S8-C9 -178°; C10-C11-C12-O13 0°; C11-C12-O14-H24 0°; hydrogen bond O14-H···N15 1.98 Å | 0.83 |
| 4 | C1-O2-C3-O4 0°; O2-C3-C5-C6 -1°; C6-C7-S8-C9 -1°; C10-C11-C12-O13 1°; C11-C12-O14-H24 0°; hydrogen bond O14-H···N15 1.98 Å | 1.50 |

COc1cc(-c2ccccc2)cc(OC(C)=O)n1:

| conformer | shape | energy above the lowest (kcal/mol) |
| --- | --- | --- |
| 1 | C1-O2-C3-C4 178°; C4-C5-C6-C7 37°; C12-C13-O14-C15 -109°; C13-O14-C15-C16 -174° | 0.00 |
| 2 | C1-O2-C3-C4 -178°; C4-C5-C6-C7 -143°; C12-C13-O14-C15 107°; C13-O14-C15-C16 173° | 0.03 |
| 3 | C1-O2-C3-C4 179°; C4-C5-C6-C7 -141°; C12-C13-O14-C15 -81°; C13-O14-C15-C16 -178° | 0.19 |
| 4 | C1-O2-C3-C4 180°; C4-C5-C6-C7 -35°; C12-C13-O14-C15 -98°; C13-O14-C15-C16 -174° | 0.19 |
| 5 | C1-O2-C3-C4 -179°; C4-C5-C6-C7 -38°; C12-C13-O14-C15 65°; C13-O14-C15-C16 -180° | 0.20 |

COc1cc(C(N)=O)nc(N(C)C)c1:

| conformer | shape | energy above the lowest (kcal/mol) |
| --- | --- | --- |
| 1 | C1-O2-C3-C4 0°; C4-C5-C6-N7 -178°; C5-C6-N7-H19 -1°; N9-C10-N11-C12 -15° | 0.00 |
| 2 | C1-O2-C3-C4 -180°; C4-C5-C6-N7 178°; C5-C6-N7-H19 179°; N9-C10-N11-C12 165° | 0.73 |

COc1cc(CN)nc(C(C)=O)c1:

| conformer | shape | energy above the lowest (kcal/mol) |
| --- | --- | --- |
| 1 | C1-O2-C3-C4 -179°; C4-C5-C6-N7 -134°; C5-C6-N7-H20 -52°; N8-C9-C10-C11 0° | 0.00 |
| 2 | C1-O2-C3-C4 1°; C4-C5-C6-N7 -24°; C5-C6-N7-H20 168°; N8-C9-C10-C11 -1° | 0.59 |
| 3 | C1-O2-C3-C4 -180°; C4-C5-C6-N7 -77°; C5-C6-N7-H20 -63°; N8-C9-C10-C11 -1° | 1.27 |
| 4 | C1-O2-C3-C4 0°; C4-C5-C6-N7 179°; C5-C6-N7-H20 57°; N8-C9-C10-C11 0° | 1.29 |
| 5 | C1-O2-C3-C4 -180°; C4-C5-C6-N7 -92°; C5-C6-N7-H20 -177°; N8-C9-C10-C11 0° | 2.48 |